# Reaction enthalpies from bond strengths (calculated, isolated molecules, 298.15 K, bond dissociation enthalpies in kJ/mol, machine-learned potential, ±2 kJ/mol)

N#CCC(N)c1cccs1 + water, O → N#CCO + 2-aminomethylthiophene, NCc1cccs1: ΔH 87 kJ/mol
  broken: C-C in N#CCC(N)c1cccs1 268, O-H in water, O 496
  formed: C-O in N#CCO 348, C-H in 2-aminomethylthiophene, NCc1cccs1 329